**Conformers of C#CC/C=C/C=C/C=C/C(=O)O, calculated (gas phase, atoms numbered as in the SMILES, hydrogens last, from a machine-learned potential, ±0.4 kJ/mol)**

conformer: shape | relative energy (kJ/mol)
1: C2-C3-C4-C5 0°; C4-C5-C6-C7 180°; C6-C7-C8-C9 180°; C8-C9-C10-O11 0°; C9-C10-O12-H22 -180° | 0.0
2: C2-C3-C4-C5 0°; C4-C5-C6-C7 180°; C6-C7-C8-C9 -180°; C8-C9-C10-O11 -179°; C9-C10-O12-H22 -180° | 1.6
3: C2-C3-C4-C5 -122°; C4-C5-C6-C7 -179°; C6-C7-C8-C9 -179°; C8-C9-C10-O11 1°; C9-C10-O12-H22 180° | 3.2
4: C2-C3-C4-C5 121°; C4-C5-C6-C7 179°; C6-C7-C8-C9 179°; C8-C9-C10-O11 179°; C9-C10-O12-H22 180° | 4.7
5: C2-C3-C4-C5 1°; C4-C5-C6-C7 29°; C6-C7-C8-C9 -179°; C8-C9-C10-O11 0°; C9-C10-O12-H22 180° | 13.5